**Electron affinities of radicals (computed, isolated molecules, 298.15 K, from a machine-learned potential, ±2 kJ/mol)**

radical: anion | electron affinity (kJ/mol)
[CH2]S(=O)(=O)c1ccccc1S(C)(=O)=O: [CH2-]S(=O)(=O)c1ccccc1S(C)(=O)=O | 257
[CH2]S(=O)(=O)c1ccccc1[N+](=O)[O-]: [CH2-]S(=O)(=O)c1ccccc1[N+](=O)[O-] | 260
[CH2]C(=O)c1ccccc1SC: [CH2-]C(=O)c1ccccc1SC | 210
CSc1ccccc1C([NH])=O: CSc1ccccc1C([NH-])=O | 290